**Conformers, computed (isolated molecules, atoms numbered as in the SMILES, hydrogens last, ±0.4 kJ/mol)**

CC(=O)Nc1cccc(NS(=O)(=O)[C@@H]2C[C@@H]3OCC[C@H]3CN2)c1

conformer: shape | ΔE (kJ/mol)
1: C1-C2-N4-C5 172°; C2-N4-C5-C6 -145°; C8-C9-N10-S11 79°; C9-N10-S11-O12 176°; N10-S11-C14-C15 -172°; S11 on C14 equatorial; O17 on C16 equatorial; C19 on C20 equatorial | 0.0
2: C1-C2-N4-C5 -173°; C2-N4-C5-C6 133°; C8-C9-N10-S11 -157°; C9-N10-S11-O12 166°; N10-S11-C14-C15 -170°; S11 on C14 equatorial; O17 on C16 equatorial; C19 on C20 equatorial | 6.9
3: C1-C2-N4-C5 173°; C2-N4-C5-C6 -148°; C8-C9-N10-S11 64°; C9-N10-S11-O12 -180°; N10-S11-C14-C15 57°; S11 on C14 equatorial; O17 on C16 equatorial; C19 on C20 equatorial | 8.2
4: C1-C2-N4-C5 178°; C2-N4-C5-C6 2°; C8-C9-N10-S11 132°; C9-N10-S11-O12 57°; N10-S11-C14-C15 93°; S11 on C14 equatorial; O17 on C16 equatorial; C19 on C20 equatorial | 18.2
5: C1-C2-N4-C5 -179°; C2-N4-C5-C6 -1°; C8-C9-N10-S11 135°; C9-N10-S11-O12 58°; N10-S11-C14-C15 -47°; S11 on C14 equatorial; O17 on C16 equatorial; C19 on C20 equatorial | 18.5

CC(=O)Nc1cccc(NS(=O)(=O)[C@@H]2C[C@H]3OCC[C@H]3CN2)c1

1: C1-C2-N4-C5 178°; C2-N4-C5-C6 -3°; C8-C9-N10-S11 127°; C9-N10-S11-O12 59°; N10-S11-C14-C15 -70°; S11 on C14 axial; O17 on C16 equatorial; C19 on C20 axial | 0.0
2: C1-C2-N4-C5 -176°; C2-N4-C5-C6 159°; C8-C9-N10-S11 -49°; C9-N10-S11-O12 45°; N10-S11-C14-C15 62° | 7.3
3: C1-C2-N4-C5 178°; C2-N4-C5-C6 5°; C8-C9-N10-S11 -133°; C9-N10-S11-O12 -56°; N10-S11-C14-C15 47° | 8.2
4: C1-C2-N4-C5 178°; C2-N4-C5-C6 -179°; C8-C9-N10-S11 -57°; C9-N10-S11-O12 52°; N10-S11-C14-C15 -168° | 14.9
5: C1-C2-N4-C5 178°; C2-N4-C5-C6 180°; C8-C9-N10-S11 62°; C9-N10-S11-O12 171°; N10-S11-C14-C15 -170° | 16.6

CC(=O)Nc1cccc(O)c1C

1: C1-C2-N4-C5 -178°; C2-N4-C5-C6 -1°; C8-C9-O10-H20 0° | 0.0
2: C1-C2-N4-C5 169°; C2-N4-C5-C6 -120°; C8-C9-O10-H20 174° | 3.9
3: C1-C2-N4-C5 -172°; C2-N4-C5-C6 119°; C8-C9-O10-H20 0° | 5.3
4: C1-C2-N4-C5 -2°; C2-N4-C5-C6 -48°; C8-C9-O10-H20 0° | 8.0
5: C1-C2-N4-C5 -7°; C2-N4-C5-C6 -110°; C8-C9-O10-H20 -1° | 8.9

CC(=O)Nc1cccc(OC(=O)c2conn2)c1

1: C1-C2-N4-C5 179°; C2-N4-C5-C6 -177°; C8-C9-O10-C11 69°; C9-O10-C11-O12 0°; O10-C11-C13-C14 -179° | 0.0
2: C1-C2-N4-C5 -177°; C2-N4-C5-C6 179°; C8-C9-O10-C11 -95°; C9-O10-C11-O12 1°; O10-C11-C13-C14 179° | 0.0
3: C1-C2-N4-C5 -177°; C2-N4-C5-C6 175°; C8-C9-O10-C11 64°; C9-O10-C11-O12 -1°; O10-C11-C13-C14 -2° | 0.3
4: C1-C2-N4-C5 -178°; C2-N4-C5-C6 -4°; C8-C9-O10-C11 -136°; C9-O10-C11-O12 -1°; O10-C11-C13-C14 178° | 0.5
5: C1-C2-N4-C5 177°; C2-N4-C5-C6 178°; C8-C9-O10-C11 105°; C9-O10-C11-O12 -3°; O10-C11-C13-C14 -1° | 1.5

CC(=O)Nc1cccc(Oc2ccc3ccncc3c2)c1

1: C1-C2-N4-C5 180°; C2-N4-C5-C6 -174°; C8-C9-O10-C11 115°; C9-O10-C11-C12 172° | 0.0
2: C1-C2-N4-C5 179°; C2-N4-C5-C6 172°; C8-C9-O10-C11 -161°; C9-O10-C11-C12 57° | 0.4
3: C1-C2-N4-C5 177°; C2-N4-C5-C6 2°; C8-C9-O10-C11 -34°; C9-O10-C11-C12 -48° | 1.9
4: C1-C2-N4-C5 -177°; C2-N4-C5-C6 -1°; C8-C9-O10-C11 -36°; C9-O10-C11-C12 -47° | 2.0
5: C1-C2-N4-C5 -180°; C2-N4-C5-C6 0°; C8-C9-O10-C11 152°; C9-O10-C11-C12 -56° | 2.4

CC(=O)Nc1cccc(S(N)(=O)=O)c1

1: C1-C2-N4-C5 177°; C2-N4-C5-C6 -1°; C8-C9-S10-N11 82°; C9-S10-N11-H22 -66° | 0.0
2: C1-C2-N4-C5 177°; C2-N4-C5-C6 -1°; C8-C9-S10-N11 83°; C9-S10-N11-H22 -118° | 0.3
3: C1-C2-N4-C5 179°; C2-N4-C5-C6 0°; C8-C9-S10-N11 -83°; C9-S10-N11-H22 119° | 0.4
4: C1-C2-N4-C5 177°; C2-N4-C5-C6 2°; C8-C9-S10-N11 82°; C9-S10-N11-H22 116° | 0.5
5: C1-C2-N4-C5 -177°; C2-N4-C5-C6 169°; C8-C9-S10-N11 -97°; C9-S10-N11-H22 -114° | 3.3